Calculated bond dissociation enthalpy by substituent (gas phase, 298.15 K, machine-learned potential, ±1.8 kJ/mol)

| substituent | molecule | product | bond dissociation enthalpy (kJ/mol) |
| --- | --- | --- | --- |
| acetyl | CC(=O)C(Br)CCBr | CC(=O)[CH]Br + [CH2]CBr | 335.6 |
| bromo | BrCCC(Br)Br | [CH2]CBr + Br[CH]Br | 362.7 |
| methyl | CC(Br)CCBr | C[CH]Br + [CH2]CBr | 366.3 |
| H | BrCCCBr | [CH2]Br + [CH2]CBr | 368.7 |
| benzyl | BrCCC(Br)Cc1ccccc1 | [CH2]CBr + Br[CH]Cc1ccccc1 | 369.4 |
| difluoromethyl | FC(F)C(Br)CCBr | FC(F)[CH]Br + [CH2]CBr | 372.2 |